Tautomeric equilibria, calculated (gas phase, 298.15 K, ±1.4 to 4 kJ/mol)

tautomer A: tautomer B, ΔH (A to B) (kJ/mol), ΔG (A to B) (kJ/mol)
OC(=Nc1nnnc2ccccc12)C12CCCCCC1COCN2: O=C(Nc1nnnc2ccccc12)C12CCCCCC1COCN2, -21.5, -22.7
O=C(N=c1nn[nH]c2ccccc12)C12CCCCCC1COCN2: O=C(Nc1nnnc2ccccc12)C12CCCCCC1COCN2, -53.0, -52.0
O=C(N=c1[nH]nnc2ccccc12)C12CCCCCC1COCN2: O=C(Nc1nnnc2ccccc12)C12CCCCCC1COCN2, -11.5, -10.9
NCCNS(=O)(=O)C=C(N)O: NCCNS(=O)(=O)CC(N)=O, -69.2, -67.6
N=C(O)CS(=O)(=O)NCCN: NCCNS(=O)(=O)CC(N)=O, -66.9, -64.0
C=C(O)c1ccc(SC)[nH]1: CSc1ccc(C(C)=O)[nH]1, -70.3, -73.9
CSC1=NC(=C(C)O)C=C1: CSc1ccc(C(C)=O)[nH]1, -44.0, -48.5
C=C(O)C1C=CC(SC)=N1: CSc1ccc(C(C)=O)[nH]1, -114.9, -119.9
C=C(O)C1=CCC(SC)=N1: CSc1ccc(C(C)=O)[nH]1, -100.8, -105.3
OCCC(O)=CC1CCC1: O=C(CCO)CC1CCC1, -45.3, -45.4
OCC=C(O)CC1CCC1: O=C(CCO)CC1CCC1, -44.8, -45.8
CCc1ccc2c(c1)=NC(=S)N=2: C=Cc1ccc2nc(S)[nH]c2c1, -121.3, -122.8
C=Cc1ccc2[nH]c(S)nc2c1: C=Cc1ccc2nc(S)[nH]c2c1, -0.5, -0.6
C=Cc1ccc2[nH]c(=S)[nH]c2c1: C=Cc1ccc2nc(S)[nH]c2c1, 35.6, 33.0
CC=c1ccc2c(c1)N=C(S)N=2: C=Cc1ccc2nc(S)[nH]c2c1, -73.2, -73.5
Cc1cncc(C(=N)O)c1: Cc1cncc(C(N)=O)c1, -48.7, -50.1
S=C1CC=C(Cc2ccccc2)O1: Sc1ccc(Cc2ccccc2)o1, -14.0, -15.7
OC(O)=COCS: O=C(O)COCS, -97.2, -95.6